Bond dissociation enthalpies (computed, isolated molecules, 298.15 K, ±0.4 kcal/mol)

**CPC=O**

bond: radicals formed | bond dissociation enthalpy (kcal/mol)
- C-P: methyl radical, [CH3] + O=C[PH] | 74.3
- C-P: C[PH] + formyl radical, [CH]=O | 63.2
- C-H: [CH2]PC=O + hydrogen atom, [H] | 98.5
- P-H: C[P]C=O + hydrogen atom, [H] | 79.8
- C-H: CP[C]=O + hydrogen atom, [H] | 82.8

**CPCC#N**

- C-P: methyl radical, [CH3] + N#CC[PH] | 75.5
- C-P: C[PH] + [CH2]C#N | 66.4
- C-C: [CH2]PC + [C]#N | 117.0
- C-H: [CH2]PCC#N + hydrogen atom, [H] | 99.4
- P-H: C[P]CC#N + hydrogen atom, [H] | 81.3
- C-H: CP[CH]C#N + hydrogen atom, [H] | 90.0

**CPCC(=O)O**

- C-P: methyl radical, [CH3] + O=C(O)C[PH] | 74.8
- C-P: C[PH] + [CH2]C(=O)O | 69.3
- C-C: [CH2]PC + O=[C]O | 89.1
- C-O: CPC[C]=O + hydroxyl radical, [OH] | 108.4
- C-H: [CH2]PCC(=O)O + hydrogen atom, [H] | 98.5
- P-H: C[P]CC(=O)O + hydrogen atom, [H] | 81.0
- C-H: CP[CH]C(=O)O + hydrogen atom, [H] | 91.8
- O-H: CPCC([O])=O + hydrogen atom, [H] | 109.1

**CPCCCO**

- C-P: methyl radical, [CH3] + OCCC[PH] | 73.3
- C-P: C[PH] + [CH2]CCO | 71.9
- C-C: [CH2]PC + [CH2]CO | 84.8
- C-C: [CH2]CPC + [CH2]O | 84.8
- C-O: [CH2]CCPC + hydroxyl radical, [OH] | 94.8
- C-H: [CH2]PCCCO + hydrogen atom, [H] | 98.0
- P-H: C[P]CCCO + hydrogen atom, [H] | 80.6
- C-H: CP[CH]CCO + hydrogen atom, [H] | 94.4
- C-H: CPC[CH]CO + hydrogen atom, [H] | 97.7
- C-H: CPCC[CH]O + hydrogen atom, [H] | 94.5
- O-H: CPCCC[O] + hydrogen atom, [H] | 105.4

**CPCF**

- C-P: methyl radical, [CH3] + FC[PH] | 74.7
- C-P: C[PH] + [CH2]F | 71.6
- C-F: [CH2]PC + fluorine atom, [F] | 105.5
- C-H: [CH2]PCF + hydrogen atom, [H] | 99.0
- P-H: C[P]CF + hydrogen atom, [H] | 82.2
- C-H: CP[CH]F + hydrogen atom, [H] | 96.5

**CPCN**

- C-P: methyl radical, [CH3] + NC[PH] | 73.6
- C-P: C[PH] + [CH2]N | 63.6
- C-N: [CH2]PC + amino radical, [NH2] | 79.8
- C-H: [CH2]PCN + hydrogen atom, [H] | 98.1
- P-H: C[P]CN + hydrogen atom, [H] | 80.8
- C-H: CP[CH]N + hydrogen atom, [H] | 87.5
- N-H: CPC[NH] + hydrogen atom, [H] | 97.0